Conformers (calculated, isolated molecules, atoms numbered as in the SMILES, hydrogens last, machine-learned potential, ±0.004 eV)

CN(C)/N=C/C=C\c1ccc(C#N)cc1:

conformer: shape | energy above the lowest (eV)
1: C1-N2-N4-C5 17°; N4-C5-C6-C7 178°; C6-C7-C8-C9 -40° | 0.000
2: C1-N2-N4-C5 16°; N4-C5-C6-C7 -178°; C6-C7-C8-C9 -142° | 0.002
3: C1-N2-N4-C5 17°; N4-C5-C6-C7 -23°; C6-C7-C8-C9 -38° | 0.183
4: C1-N2-N4-C5 -155°; N4-C5-C6-C7 22°; C6-C7-C8-C9 -143° | 0.183

CN(C)/N=C\C=C\c1ccc(C#N)cc1:

1: C1-N2-N4-C5 162°; N4-C5-C6-C7 173°; C6-C7-C8-C9 -178° | 0.000
2: C1-N2-N4-C5 -162°; N4-C5-C6-C7 -171°; C6-C7-C8-C9 12° | 0.002